Calculated positions (Å), displacements from the relaxed shape (Å), forces (kJ/mol/Å, ±0.9) and work on the way back, half of force times distance (kJ/mol), distorted molecules. Atoms in the order of the SMILES, hydrogens last

C=C(C)C(CCC#N)(OC)OC:

atom x y z dx dy dz Fx Fy Fz work
C1 1.056 -1.828 -1.086 -0.017 -0.031 0.011 -323.1 63.8 222.5 -3.0
C2 0.151 -1.284 -0.270 0.049 0.058 0.035 -279.1 -677.4 -198.6 30.0
C3 -1.123 -2.205 0.101 -0.032 -0.029 0.042 -6.8 13.8 -360.7 7.7
C4 0.055 -0.018 0.278 -0.078 -0.074 -0.012 876.6 -6.4 291.7 35.7
C5 -0.864 0.838 -0.062 0.207 -0.044 0.096 -1295.0 702.5 -403.5 168.9
C6 -1.060 1.041 -1.553 0.016 -0.043 0.118 -102.2 325.1 -268.0 23.6
C7 -2.315 1.978 -2.043 -0.129 0.041 0.050 3867.4 -3317.3 1935.4 269.1
N8 -2.976 2.558 -2.372 0.094 -0.056 0.031 -3606.6 3138.9 -1780.7 285.0
O9 0.022 -0.043 1.588 0.006 -0.049 -0.108 -195.0 -8.0 556.0 30.4
C10 0.867 -0.813 2.404 -0.170 -0.075 0.063 492.0 299.9 -475.6 68.0
O11 1.350 0.673 -0.069 0.002 0.023 0.030 3.9 -324.0 -127.1 5.6
C12 1.604 1.853 0.459 0.039 -0.110 0.067 79.8 525.5 -367.0 39.6
H13 1.061 -2.719 -1.571 0.037 0.081 -0.073 -69.0 -264.7 -65.4 9.6
H14 1.840 -1.297 -1.262 -0.085 -0.111 0.087 457.3 329.8 -126.5 43.2
H15 -2.069 -1.692 -0.323 -0.065 0.094 0.071 137.8 -100.6 -13.7 9.7
H16 -1.425 -2.185 1.089 -0.174 -0.001 -0.048 28.0 -23.2 228.3 7.9
H17 -1.017 -3.322 -0.299 -0.059 -0.123 -0.012 -20.0 254.5 79.1 15.5
H18 -1.979 0.542 0.177 0.002 0.161 0.013 189.5 -77.1 10.7 5.9
H19 -1.153 1.867 0.388 -0.108 0.026 0.032 226.6 -140.6 -1.5 14.1
H20 -1.140 0.224 -2.214 0.017 0.097 -0.027 -52.0 -175.0 6.3 9.0
H21 -0.213 1.509 -2.086 -0.072 -0.031 -0.090 -5.1 41.6 78.2 4.0
H22 1.034 -1.754 2.004 0.027 0.037 -0.049 -52.9 -227.0 24.9 5.5
H23 0.868 -0.550 3.391 0.020 0.097 -0.015 -103.5 7.3 226.7 2.4
H24 1.992 -0.361 2.060 -0.033 -0.020 -0.047 -210.7 -100.2 108.7 -1.9
H25 1.412 2.067 1.453 0.054 0.040 -0.007 -42.5 -24.9 213.2 2.4
H26 0.870 2.799 -0.162 -0.085 0.100 -0.027 208.9 -214.3 153.9 21.7
H27 2.723 2.095 0.204 0.110 -0.087 -0.006 -204.1 -22.1 52.5 10.4

Sum of the work: 1120.1 kJ/mol. Energy above the relaxed shape: 1032.5 kJ/mol

Nc1ccc(CC(=O)C(=O)CC(F)(F)F)cc1:

atom x y z dx dy dz Fx Fy Fz work
N1 0.045 -3.548 -1.897 0.062 0.061 -0.052 -218.5 -414.9 290.0 27.0
C2 0.417 -2.490 -1.134 0.000 0.000 0.000 62.0 151.0 2.3 0.0
C3 0.497 -2.523 0.261 0.000 0.000 0.000 -9.7 -17.2 -9.8 0.0
C4 0.975 -1.427 0.962 0.000 0.000 0.000 0.8 3.9 -1.3 0.0
C5 1.400 -0.278 0.299 0.000 0.000 0.000 0.0 -2.3 4.0 0.0
C6 1.852 0.931 1.086 0.000 0.000 0.000 1.2 1.1 -0.3 0.0
C7 0.616 1.665 1.529 0.000 0.000 0.000 2.1 -1.8 0.3 0.0
O8 0.188 1.691 2.660 0.000 0.000 0.000 -1.0 0.4 2.2 0.0
C9 -0.152 2.423 0.436 0.000 0.000 0.000 -1.5 1.2 -2.0 0.0
O10 0.440 2.899 -0.503 0.000 0.000 0.000 0.0 0.1 0.1 0.0
C11 -1.641 2.601 0.643 0.000 0.000 0.000 0.1 -2.1 0.1 0.0
C12 -2.401 1.402 0.132 0.000 0.000 0.000 0.6 2.1 -0.1 0.0
F13 -2.224 1.227 -1.181 0.000 0.000 0.000 -0.1 0.2 -0.2 0.0
F14 -2.016 0.275 0.738 0.000 0.000 0.000 0.0 -1.8 1.0 0.0
F15 -3.713 1.546 0.343 0.000 0.000 0.000 -0.6 -0.1 -0.2 0.0
C16 1.319 -0.249 -1.092 0.000 0.000 0.000 -3.1 1.7 -10.5 0.0
C17 0.838 -1.340 -1.802 0.000 0.000 0.000 15.4 47.3 24.5 0.0
H18 -0.384 -3.400 -2.758 0.000 0.000 0.000 -46.8 74.6 -143.8 0.0
H19 -0.636 -4.213 -1.330 0.000 0.000 0.000 199.1 160.1 -157.5 0.0
H20 0.180 -3.410 0.794 0.000 0.000 0.000 -0.5 -2.2 0.5 0.0
H21 1.016 -1.466 2.044 0.000 0.000 0.000 -0.5 -0.3 -1.9 0.0
H22 2.455 1.587 0.460 0.000 0.000 0.000 -0.3 -0.5 -0.1 0.0
H23 2.412 0.646 1.973 0.000 0.000 0.000 -0.2 0.2 0.5 0.0
H24 -1.976 3.473 0.090 0.000 0.000 0.000 -0.1 0.9 -0.1 0.0
H25 -1.860 2.702 1.704 0.000 0.000 0.000 0.0 0.3 -0.2 0.0
H26 1.628 0.640 -1.626 0.000 0.000 0.000 0.2 0.0 1.1 0.0
H27 0.788 -1.301 -2.882 0.000 0.000 0.000 1.0 -2.2 1.7 0.0

Sum of the work: 27.0 kJ/mol. Energy above the relaxed shape: 29.1 kJ/mol

C#CC/C(=C/C=C)C(=O)C=O:

atom x y z dx dy dz Fx Fy Fz work
C1 -1.596 -3.146 0.932 -0.087 -0.147 -0.124 221.0 1817.5 324.1 163.3
C2 -1.404 -1.849 1.199 -0.114 -0.025 -0.012 -85.3 -811.4 -150.0 -15.9
C3 -0.988 -0.444 1.392 -0.024 -0.040 0.038 272.5 -55.9 18.4 1.8
C4 -0.023 -0.006 0.264 0.069 -0.084 0.048 -283.6 330.8 -179.6 28.0
C5 -0.308 1.217 -0.501 0.102 0.027 -0.025 -567.0 -384.4 684.9 42.7
C6 0.285 1.716 -1.551 -0.047 -0.091 0.007 357.6 492.8 -558.9 32.8
C7 -0.070 2.957 -2.146 0.043 0.034 0.006 -25.4 -190.3 143.5 3.4
C8 1.123 -0.810 -0.107 0.016 -0.074 -0.011 -40.9 280.0 240.5 12.0
O9 1.566 -0.865 -1.197 -0.063 -0.039 -0.007 112.5 -92.9 -291.0 0.7
C10 1.935 -1.296 1.052 0.122 0.189 0.019 67.6 -586.7 -686.5 57.8
O11 1.712 -1.187 2.158 -0.105 -0.082 -0.018 -59.5 178.0 665.9 10.2
H12 -1.663 -4.039 0.794 0.056 -0.007 -0.135 -91.8 -954.3 -147.6 -10.7
H13 -1.817 0.189 1.413 0.065 0.006 0.041 -126.2 102.1 -0.5 3.8
H14 -0.378 -0.284 2.339 0.077 -0.027 0.032 -107.1 -58.6 -77.7 4.6
H15 -1.402 1.826 -0.168 -0.087 0.114 0.010 321.9 -174.7 -69.9 24.3
H16 1.255 1.342 -1.932 0.004 -0.002 -0.048 -82.7 -24.4 31.6 0.9
H17 -0.968 3.500 -1.795 0.074 0.113 0.050 60.1 -36.3 -30.7 0.6
H18 0.536 3.384 -2.932 0.101 -0.005 0.024 -10.2 -6.2 -1.1 0.5
H19 2.402 -2.314 0.606 -0.004 0.030 -0.076 66.4 175.0 84.9 0.7

Sum of the work: 361.4 kJ/mol. Energy above the relaxed shape: 388.3 kJ/mol

C=C[C@@H]1C[C@H]1/C=C/CC:

atom x y z dx dy dz Fx Fy Fz work
C1 2.370 3.301 -0.015 0.000 0.000 0.000 -3.2 1.1 3.5 0.0
C2 1.796 2.229 -0.561 0.000 0.000 0.000 0.4 1.2 0.2 0.0
C3 0.514 1.625 -0.133 0.000 0.000 0.000 -0.4 0.5 2.1 0.0
C4 -0.093 1.928 1.206 0.000 0.000 0.000 1.9 -0.9 -1.1 0.0
C5 0.520 0.571 0.946 0.000 0.000 0.000 -1.7 0.9 -2.1 0.0
C6 -0.341 -0.632 0.875 0.000 0.000 0.000 3.4 4.3 1.6 0.0
C7 -0.897 -1.133 -0.229 0.000 0.000 0.000 -4.6 -13.8 28.5 0.0
C8 -1.769 -2.349 -0.262 0.000 0.000 0.000 -36.1 -105.5 288.7 0.0
C9 -1.181 -3.450 -1.140 0.000 0.000 0.000 -5.8 -9.6 21.5 0.0
H10 1.904 3.841 0.799 0.000 0.000 0.000 1.6 -1.5 -2.6 0.0
H11 3.320 3.666 -0.372 0.000 0.000 0.000 1.3 0.1 -0.7 0.0
H12 2.296 1.731 -1.385 0.000 0.000 0.000 0.3 -0.5 -0.8 0.0
H13 -0.192 1.450 -0.934 0.000 0.000 0.000 0.4 0.3 0.3 0.0
H14 -1.170 1.974 1.257 0.000 0.000 0.000 0.0 0.0 0.3 0.0
H15 0.431 2.597 1.872 0.000 0.000 0.000 -0.6 -0.5 -1.0 0.0
H16 1.481 0.421 1.423 0.000 0.000 0.000 -0.1 0.1 0.3 0.0
H17 -0.530 -1.131 1.822 0.000 0.000 0.000 -0.9 -0.7 -3.3 0.0
H18 -0.700 -0.656 -1.185 0.000 0.000 0.000 -2.1 -2.0 -4.3 0.0
H19 -1.947 -2.791 0.958 -0.030 -0.074 0.204 48.3 127.1 -346.7 40.8
H20 -2.756 -2.077 -0.647 0.000 0.000 0.000 -4.0 -7.3 18.5 0.0
H21 -1.838 -4.318 -1.175 0.000 0.000 0.000 1.6 1.9 -0.6 0.0
H22 -0.212 -3.768 -0.758 0.000 0.000 0.000 1.5 -0.8 -0.5 0.0
H23 -1.037 -3.096 -2.161 0.000 0.000 0.000 -1.1 5.5 -1.7 0.0

Sum of the work: 40.8 kJ/mol. Energy above the relaxed shape: 50.1 kJ/mol

O=C(O)CC(=O)CC(=O)F:

atom x y z dx dy dz Fx Fy Fz work
O1 0.304 -0.002 -1.812 0.000 0.000 0.000 -600.3 -14.2 293.2 0.0
C2 -1.142 -0.081 -1.220 -0.333 -0.018 0.137 1590.7 83.2 -651.4 310.2
O3 -1.857 -0.533 -2.050 0.000 0.000 0.000 -753.3 -264.1 -294.8 0.0
C4 -1.228 0.364 0.023 0.000 0.000 0.000 -307.8 139.4 502.2 0.0
C5 -0.139 0.992 0.866 0.000 0.000 0.000 93.8 18.7 -26.9 0.0
O6 -0.382 1.966 1.539 0.000 0.000 0.000 -26.5 -35.7 -29.0 0.0
C7 1.263 0.411 0.877 0.000 0.000 0.000 -3.6 -5.1 3.1 0.0
C8 1.343 -1.082 0.862 0.000 0.000 0.000 2.3 4.6 -16.2 0.0
O9 0.469 -1.881 0.884 0.000 0.000 0.000 -6.2 -0.3 7.7 0.0
F10 2.627 -1.477 0.838 0.000 0.000 0.000 -6.6 2.0 1.4 0.0
H11 -1.519 -0.797 -2.916 0.000 0.000 0.000 104.2 38.8 46.4 0.0
H12 -2.053 1.071 -0.049 0.000 0.000 0.000 -41.3 29.6 84.4 0.0
H13 -1.596 -0.524 0.538 0.000 0.000 0.000 -32.6 6.3 83.2 0.0
H14 1.794 0.771 -0.003 0.000 0.000 0.000 -8.6 -2.7 -6.9 0.0
H15 1.783 0.785 1.758 0.000 0.000 0.000 -4.3 -0.6 3.8 0.0

Sum of the work: 310.2 kJ/mol. Energy above the relaxed shape: 382.0 kJ/mol